Calculated geometry and vibrations (gas phase, Å, at the energy minimum):

C#C/C=C\N[C@@H](C=C)N(C)C, C9H14N2

Vibrational wavenumbers, cm⁻¹: 34, 53, 82, 90, 120, 200, 228, 253, 273, 287, 306, 340, 385, 388, 477, 519, 554, 558, 569, 622, 650, 662, 696, 750, 873, 951, 956, 959, 987, 1028, 1050, 1067, 1075, 1121, 1156, 1183, 1192, 1215, 1286, 1304, 1313, 1342, 1380, 1424, 1442, 1447, 1470, 1489, 1492, 1504, 1514, 1528, 1677, 1693, 2138, 2960, 2974, 3032, 3074, 3082, 3117, 3129, 3153, 3178, 3187, 3226, 3246, 3462, 3577
Zero-point energy: 560.8 kJ/mol
Entropy at 298.15 K (vibrations below 60 cm^-1 counted as 60): 462.2 J/(mol K)
Rotational constants (GHz): 1.383, 0.738, 0.622

25
C#C/C=C\N[C@@H](C=C)N(C)C
H 3.7508 1.7169 2.1510
H 0.7769 -1.7868 -1.2417
C 2.4414 -0.1392 2.1047
H -2.6281 2.8830 0.8639
N -0.7613 -0.3421 -1.5728
C 1.5799 -1.2644 2.0443
H -2.6673 1.2737 -0.9579
H -0.8762 -2.4204 -1.3975
H -1.7934 -0.9642 0.0818
H -0.0197 -1.8294 -2.8234
C -1.9786 2.0201 0.8795
C -0.1832 -1.6613 -1.7602
H 0.5250 0.7215 0.7660
C 0.1419 0.6808 -2.0751
H -0.2943 1.6676 -1.9327
H -1.3272 1.8948 1.7330
C -1.9990 1.1383 -0.1167
N -0.0928 -0.0762 0.7860
C 3.1296 0.8571 2.1150
H 0.2950 0.5233 -3.1412
H 1.1258 0.6574 -1.5852
C -1.1629 -0.1120 -0.1888
H -0.2464 -2.0628 1.3430
H 1.8642 -2.1799 2.5370
C 0.3999 -1.1962 1.3879

C#C/C=C\N[C@@H](C=C)OC(C)=O, C9H11NO2

Vibrational wavenumbers, cm⁻¹: 31, 45, 71, 75, 90, 101, 112, 184, 227, 272, 313, 343, 376, 454, 502, 543, 562, 579, 611, 636, 653, 664, 695, 721, 744, 914, 931, 954, 962, 966, 1012, 1027, 1032, 1073, 1083, 1158, 1223, 1280, 1291, 1320, 1338, 1372, 1411, 1432, 1453, 1480, 1487, 1517, 1686, 1699, 1794, 2144, 3066, 3099, 3142, 3158, 3181, 3188, 3212, 3228, 3253, 3462, 3560
Zero-point energy: 479.6 kJ/mol
Entropy at 298.15 K (vibrations below 60 cm^-1 counted as 60): 485.1 J/(mol K)
Rotational constants (GHz): 1.061, 0.653, 0.483

23
C#C/C=C\N[C@@H](C=C)OC(C)=O
H -1.9134 0.3862 -1.1592
H -1.1931 1.2383 0.8730
C -0.5652 -2.6690 -1.7938
H 0.4484 0.9764 2.9262
C -0.4195 -0.9354 2.9929
C -1.3252 -1.4811 -1.9632
C -0.3786 0.5205 0.9572
H 2.4614 1.8453 -1.5313
O 0.8228 1.1858 0.4602
C -1.3498 -0.5238 -1.0155
O -0.4462 2.4725 -0.8894
H 0.6752 -4.5412 -1.4544
C 1.9506 2.6412 -0.9921
H -0.1801 -1.0964 4.0332
C -0.0745 0.1975 2.3877
H 2.5805 2.9306 -0.1546
H -0.9544 -1.7155 2.4704
H -1.8999 -1.3481 -2.8657
C 0.6365 2.1208 -0.4949
H 1.7802 3.4831 -1.6531
N -0.7023 -0.6275 0.1952
C 0.1009 -3.6610 -1.6018
H -0.0543 -1.3989 0.2730

C#C/C=C/N[C@@H](C=C)[S@](C)=O, C8H11NOS

Vibrational wavenumbers, cm⁻¹: 24, 67, 84, 106, 128, 179, 184, 204, 226, 239, 269, 320, 370, 443, 462, 471, 516, 532, 562, 630, 663, 666, 705, 783, 800, 922, 955, 957, 959, 970, 1009, 1015, 1053, 1098, 1139, 1184, 1270, 1318, 1321, 1329, 1340, 1348, 1445, 1456, 1469, 1531, 1682, 1694, 2153, 3030, 3045, 3152, 3154, 3162, 3165, 3180, 3193, 3254, 3466, 3569
Zero-point energy: 452.3 kJ/mol
Entropy at 298.15 K (vibrations below 60 cm^-1 counted as 60): 471.7 J/(mol K)
Rotational constants (GHz): 1.725, 0.501, 0.433

22
C#C/C=C/N[C@@H](C=C)[S@](C)=O
H 4.0039 -1.0371 -0.0556
C -1.4966 0.1697 1.3734
N 0.3975 0.6915 -0.0401
C -3.0670 0.8337 3.3752
H -1.3636 1.2736 -1.7912
H -1.6877 -0.7793 0.8908
S 2.1376 -0.6890 -1.4292
H -0.3596 1.9433 1.4118
O 2.5298 0.7059 -1.7619
C 0.4163 -0.5382 -0.7552
H 0.2901 -1.3808 -0.0677
H -0.5431 -1.6158 -2.4130
C -1.3496 0.3207 -2.3007
C -2.3383 0.5396 2.4561
C -0.5430 -0.6590 -1.9031
H 2.6398 -2.0692 0.4514
H 2.6495 -0.3182 0.8646
H -3.7042 1.0972 4.1815
H 0.9772 1.4210 -0.4285
H -2.0187 0.1834 -3.1368
C 2.9340 -1.0707 0.1323
C -0.5042 0.9778 0.9460

C#C/C=C\N[C@@H](C=C)[S@@](C)=O, C8H11NOS

Vibrational wavenumbers, cm⁻¹: 39, 52, 78, 90, 105, 177, 199, 208, 265, 280, 311, 341, 354, 391, 483, 517, 544, 569, 607, 663, 668, 692, 710, 734, 769, 935, 946, 952, 955, 965, 992, 1020, 1056, 1103, 1156, 1188, 1263, 1278, 1326, 1327, 1343, 1419, 1454, 1460, 1475, 1502, 1677, 1690, 2138, 3040, 3043, 3145, 3156, 3158, 3169, 3218, 3234, 3249, 3461, 3556
Zero-point energy: 454.0 kJ/mol
Entropy at 298.15 K (vibrations below 60 cm^-1 counted as 60): 469.8 J/(mol K)
Rotational constants (GHz): 1.190, 0.727, 0.581

22
C#C/C=C\N[C@@H](C=C)[S@@](C)=O
H 3.3421 -0.3309 -2.5446
O -2.0502 2.0260 0.1757
S -1.2465 1.4661 1.2903
H 0.9894 -2.3600 2.8541
C 0.4602 1.9104 0.9685
C 1.0807 -0.1468 -2.6648
H 0.5417 2.9768 1.1605
C -1.0846 -0.3601 0.8978
C 0.5658 -1.9200 1.9638
H 0.6870 1.7021 -0.0761
H -2.1132 -0.1069 -1.5192
H -0.8461 0.2140 -3.5851
C -0.3345 -0.0387 -2.6711
C 2.2847 -0.2444 -2.5774
C -0.4307 -1.0407 2.0540
H 0.9639 -2.2418 1.0119
H -2.1433 -0.6280 0.8406
H 0.5443 -0.6110 -0.3556
C -1.0414 -0.2333 -1.5397
H 1.1148 1.3570 1.6408
H -0.8184 -0.7643 3.0272
N -0.4658 -0.6256 -0.3516

C#C/C=C\N[C@@H](C=C)[S@](C)=O, C8H11NOS

Vibrational wavenumbers, cm⁻¹: 32, 47, 77, 86, 108, 176, 196, 212, 244, 286, 292, 338, 355, 396, 454, 532, 553, 582, 620, 662, 668, 688, 718, 736, 777, 935, 948, 951, 957, 959, 1003, 1037, 1057, 1107, 1156, 1208, 1242, 1278, 1319, 1327, 1335, 1418, 1457, 1460, 1469, 1495, 1679, 1688, 2143, 3042, 3045, 3147, 3153, 3158, 3181, 3195, 3226, 3245, 3460, 3560
Zero-point energy: 453.8 kJ/mol
Entropy at 298.15 K (vibrations below 60 cm^-1 counted as 60): 471.1 J/(mol K)
Rotational constants (GHz): 1.393, 0.610, 0.543

22
C#C/C=C\N[C@@H](C=C)[S@](C)=O
C 0.9282 0.7384 0.6816
O -0.3036 2.3290 2.4741
C 1.1621 1.9199 -1.5090
H -1.6399 1.7975 0.0196
H 0.5070 -3.7541 0.7427
H -1.8892 -2.7808 -2.7447
C -0.5323 -2.8457 -0.9240
C 1.0099 1.9467 -0.1859
C 0.3214 -2.8353 0.2105
C -1.2557 -2.7912 -1.8929
H 1.2025 2.8396 -2.0733
H 1.7987 0.6900 1.3412
H -2.7017 1.2192 1.3336
C 0.9068 -1.6936 0.6246
S -0.4553 0.9593 1.9229
H 1.2758 0.9939 -2.0558
H 0.1374 -0.4836 -0.7961
N 0.7996 -0.4898 -0.0332
H -1.9141 0.0337 0.2673
H 1.5383 -1.6837 1.5025
C -1.8117 1.0064 0.7469
H 0.9160 2.8844 0.3474

C#CC[C@@H](C=C)N/C=C/CC, C10H15N

Vibrational wavenumbers, cm⁻¹: 36, 45, 69, 75, 111, 122, 152, 212, 237, 282, 300, 330, 353, 376, 436, 462, 508, 644, 657, 659, 703, 737, 786, 824, 847, 902, 923, 942, 954, 967, 1021, 1038, 1062, 1095, 1112, 1151, 1180, 1223, 1259, 1270, 1297, 1305, 1324, 1333, 1350, 1363, 1382, 1411, 1465, 1471, 1488, 1498, 1504, 1514, 1690, 1730, 2173, 3019, 3034, 3043, 3060, 3062, 3107, 3109, 3116, 3128, 3138, 3152, 3154, 3233, 3461, 3538
Zero-point energy: 590.4 kJ/mol
Entropy at 298.15 K (vibrations below 60 cm^-1 counted as 60): 478.3 J/(mol K)
Rotational constants (GHz): 1.652, 0.508, 0.451

26
C#CC[C@@H](C=C)N/C=C/CC
H 2.3042 2.5912 -1.2498
C 1.9489 0.2909 0.2697
H 4.0469 0.3533 -0.1114
H -1.1652 -1.8863 -0.9234
C -2.5706 -1.1072 2.0739
H 3.2730 2.7195 0.2146
C -2.3200 -1.9005 0.8710
N -0.0710 -1.0285 0.6040
C 0.9890 -0.5331 -0.1592
H -1.8987 -2.8631 1.1608
C -2.7408 -0.4307 3.0572
C 3.1977 2.2181 -0.7506
H -1.8197 -0.4233 -2.6696
C -1.3436 -1.2069 -0.0862
H -2.1625 0.8321 0.1094
H -2.9071 0.1523 3.9288
H 1.0210 -0.9243 -1.1708
H -0.1869 -0.5362 1.4802
C 3.1179 0.7048 -0.5686
C -2.0779 0.3187 -1.9243
H -2.4719 1.2607 -2.2775
H 4.0671 2.5004 -1.3435
C -1.9098 0.0756 -0.6262
H 3.0485 0.2171 -1.5432
H 1.8942 0.6870 1.2802
H -3.2626 -2.0814 0.3546